**Reaction thermochemistry, calculated (isolated molecules, 298.15 K, machine-learned potential, ±4 kJ/mol)**

{"reaction": "C=Cc1cccc(-c2ccc(C(F)(F)F)cc2)c1 + hydrogen bromide, Br → FC(F)(F)c1ccc(-c2cccc(CCBr)c2)cc1", "reaction_enthalpy_kj_per_mol": -63}
{"reaction": "C=Cc1cccc(-c2ccc(C(F)(F)F)cc2)c1 + chlorine, ClCl → C=Cc1cc(-c2ccc(C(F)(F)F)cc2)ccc1Cl + hydrogen chloride, Cl", "reaction_enthalpy_kj_per_mol": -120}
{"reaction": "C=Cc1cccc(-c2ccc(C(F)(F)F)cc2)c1 + nitric acid, O[N+](=O)[O-] → C=Cc1cc(-c2ccc(C(F)(F)F)cc2)cc([N+](=O)[O-])c1 + water, O", "reaction_enthalpy_kj_per_mol": -125}
{"reaction": "C=Cc1cccc(-c2ccc(C(F)(F)F)cc2)c1 + nitric acid, O[N+](=O)[O-] → C=Cc1cccc(-c2ccc(C(F)(F)F)cc2[N+](=O)[O-])c1 + water, O", "reaction_enthalpy_kj_per_mol": -102}